**Computed electron affinities of radicals (isolated molecules, 298.15 K, ±0.5 kcal/mol)**

| radical | anion | electron affinity (kcal/mol) |
| --- | --- | --- |
| CS(=O)(=O)[CH]NCc1ccccc1 | CS(=O)(=O)[CH-]NCc1ccccc1 | 35.4 |
| CC(=O)C1COC(=O)[C]1N | CC(=O)C1COC(=O)[C-]1N | 37.1 |
| CC(=O)C1COC(=O)C1[NH] | CC(=O)C1COC(=O)C1[NH-] | 43.9 |
| [CH2]C(=O)NCN=CCSC | [CH2-]C(=O)NCN=CCSC | 44.1 |
| COc1cccc(C(=O)[CH]C(C)(C)C)c1 | COc1cccc(C(=O)[CH-]C(C)(C)C)c1 | 49.4 |
| C=CC1CCC=CC1[S] | C=CC1CCC=CC1[S-] | 51.6 |
| CC(=O)[C]1COC(=O)C1N | CC(=O)[C-]1COC(=O)C1N | 54.8 |
| [CH2]C(=O)C1COC(=O)C1N | [CH2-]C(=O)C1COC(=O)C1N | 56.4 |
| [CH2]S(=O)(=O)CNCc1ccccc1 | [CH2-]S(=O)(=O)CNCc1ccccc1 | 57.2 |
| COS(=O)(=O)O[CH]C(=O)O | COS(=O)(=O)O[CH-]C(=O)O | 59.4 |
| CSCC=NC[N]C(C)=O | CSCC=NC[N-]C(C)=O | 69.1 |
| COS(=O)(=O)OCC([O])=O | COS(=O)(=O)OCC(=O)[O-] | 100.5 |